# Calculated bonds broken and formed (isolated molecules, 298.15 K, bond dissociation enthalpies in kJ/mol, ±2 kJ/mol)

C#CCC(O)CC(C)C + ClCl -> CC(C)CCl + C#CCC(O)Cl: ΔH -99.2 kJ/mol
  broken: C-C in C#CCC(O)CC(C)C 366.7, Cl-Cl in ClCl 242.0
  formed: C-Cl in CC(C)CCl 357.7, C-Cl in C#CCC(O)Cl 350.2

N#CC1CCN(Br)C1 + ClCl -> N#CC1CN(Br)CC1Cl + Cl: ΔH -111.0 kJ/mol
  broken: C-H in N#CC1CCN(Br)C1 415.7, Cl-Cl in ClCl 242.0
  formed: C-Cl in N#CC1CN(Br)CC1Cl 337.6, H-Cl in Cl 431.1